Acidities (calculated, isolated molecules, 298.15 K, ±2 kJ/mol)

**NC(=O)c1cocc1O**

| ion formed | atom | deprotonation enthalpy (kJ/mol) |
| --- | --- | --- |
| NC(=O)c1cocc1[O-] | O | 1415.0 |
| [NH-]C(=O)c1cocc1O | N | 1431.1 |

**C#CC(C)CCCl**

| ion formed | atom | deprotonation enthalpy (kJ/mol) |
| --- | --- | --- |
| [C-]#CC(C)CCCl | C | 1564.5 |

**N#CCCOB(O)O**

| ion formed | atom | deprotonation enthalpy (kJ/mol) |
| --- | --- | --- |
| N#CCCOB([O-])O | O | 1448.1 |
| N#C[CH-]COB(O)O | C | 1487.9 |

**NS(=O)(=O)c1nnco1**

| ion formed | atom | deprotonation enthalpy (kJ/mol) |
| --- | --- | --- |
| [NH-]S(=O)(=O)c1nnco1 | N | 1382.2 |